**Bonds broken and formed, computed (isolated molecules, 298.15 K, bond dissociation enthalpies in kJ/mol, ±2 kJ/mol)**

CCc1nnc(C)[nH]1 + Cl (hydrogen chloride) → Cc1nnc(CCl)[nH]1 + C (methane); broken C-C in CCc1nnc(C)[nH]1 331, Cl-H in Cl (hydrogen chloride) 431; formed C-Cl in Cc1nnc(CCl)[nH]1 303, C-H in C (methane) 438; ΔH 762 - 741 = 21 kJ/mol

CCc1nnc[nH]1 + ClCl (chlorine) → Cl (hydrogen chloride) + CCc1nnc(Cl)[nH]1; broken H-C in CCc1nnc[nH]1 494, Cl-Cl in ClCl (chlorine) 242; formed H-Cl in Cl (hydrogen chloride) 431, C-Cl in CCc1nnc(Cl)[nH]1 415; ΔH 736 - 846 = -110 kJ/mol

CCc1nnccc1F + [H][H] (hydrogen) → F (hydrogen fluoride) + CCc1cccnn1; broken F-C in CCc1nnccc1F 518, H-H in [H][H] (hydrogen) 435; formed F-H in F (hydrogen fluoride) 570, C-H in CCc1cccnn1 463; ΔH 953 - 1033 = -80 kJ/mol